# Electron affinities of radicals, computed (gas phase, 298.15 K, ±0.5 kcal/mol)

radical,anion,electron affinity (kcal/mol)
CC(=O)[C]1CCC(C(C)(C)C)C1,CC(=O)[C-]1CCC(C(C)(C)C)C1,33.4
CC#CC1CC[C](C(=O)OC)C1,CC#CC1CC[C-](C(=O)OC)C1,33.4
[CH2]C(=O)C1CCC(C(C)(C)C)C1,[CH2-]C(=O)C1CCC(C(C)(C)C)C1,45.6